Electron affinities of radicals (calculated, gas phase, 298.15 K, ±0.5 kcal/mol):

| radical | anion | electron affinity (kcal/mol) |
| --- | --- | --- |
| C1CC2[N]COCC2CN1 | C1CC2[N-]COCC2CN1 | 32.7 |
| C1CC2NCOCC2C[N]1 | C1CC2NCOCC2C[N-]1 | 23.9 |